Conformers (computed, gas phase, atoms numbered as in the SMILES, hydrogens last, ±0.4 kJ/mol)

**COc1ccc(/C(CC(C)=O)=N/O)cc1**

conformer: shape, ΔE (kJ/mol)
1: C1-O2-C3-C4 180°; C5-C6-C7-C8 168°; C6-C7-C8-C9 82°; C7-C8-C9-C10 63°; C7-N12-O13-H26 -178°, 0.00
2: C1-O2-C3-C4 0°; C5-C6-C7-C8 -167°; C6-C7-C8-C9 -83°; C7-C8-C9-C10 -59°; C7-N12-O13-H26 177°, 1.51
3: C1-O2-C3-C4 -180°; C5-C6-C7-C8 17°; C6-C7-C8-C9 -84°; C7-C8-C9-C10 -63°; C7-N12-O13-H26 178°, 1.57

**COc1ccc(/C(CC(C)=O)=N\O)cc1**

1: C1-O2-C3-C4 -1°; C5-C6-C7-C8 -25°; C6-C7-C8-C9 -56°; C7-C8-C9-C10 -47°; C7-N12-O13-H26 -176°, 0.00
2: C1-O2-C3-C4 -1°; C5-C6-C7-C8 151°; C6-C7-C8-C9 -57°; C7-C8-C9-C10 -45°; C7-N12-O13-H26 -176°, 0.84
3: C1-O2-C3-C4 -1°; C5-C6-C7-C8 -155°; C6-C7-C8-C9 -85°; C7-C8-C9-C10 -67°; C7-N12-O13-H26 177°, 2.85
4: C1-O2-C3-C4 -1°; C5-C6-C7-C8 -152°; C6-C7-C8-C9 -89°; C7-C8-C9-C10 -75°; C7-N12-O13-H26 178°, 2.90
5: C1-O2-C3-C4 180°; C5-C6-C7-C8 -48°; C6-C7-C8-C9 -68°; C7-C8-C9-C10 167°; C7-N12-O13-H26 -177°, 5.91

**CO[C@H]1N[C@H]1C(=O)OC/C=N/O**

1: C1-O2-C3-N4 -159°; N4-C5-C6-O7 4°; C5-C6-O8-C9 -179°; C6-O8-C9-C10 76°; O8-C9-C10-N11 112°, 0.00
2: C1-O2-C3-N4 81°; N4-C5-C6-O7 1°; C5-C6-O8-C9 -178°; C6-O8-C9-C10 -78°; O8-C9-C10-N11 -116°, 1.61
3: C1-O2-C3-N4 81°; N4-C5-C6-O7 2°; C5-C6-O8-C9 -179°; C6-O8-C9-C10 174°; O8-C9-C10-N11 123°, 3.02
4: C1-O2-C3-N4 81°; N4-C5-C6-O7 2°; C5-C6-O8-C9 -179°; C6-O8-C9-C10 -177°; O8-C9-C10-N11 -123°, 3.49
5: C1-O2-C3-N4 83°; N4-C5-C6-O7 177°; C5-C6-O8-C9 174°; C6-O8-C9-C10 -81°; O8-C9-C10-N11 -119°, 5.88

**CO[C@H]1N[C@H]1C(=O)OC/C=N\O**

1: C1-O2-C3-N4 82°; N4-C5-C6-O7 3°; C5-C6-O8-C9 -179°; C6-O8-C9-C10 -76°; O8-C9-C10-N11 -172°, 0.00
2: C1-O2-C3-N4 -159°; N4-C5-C6-O7 9°; C5-C6-O8-C9 -179°; C6-O8-C9-C10 -74°; O8-C9-C10-N11 -171°, 0.43
3: C1-O2-C3-N4 -158°; N4-C5-C6-O7 4°; C5-C6-O8-C9 -178°; C6-O8-C9-C10 68°; O8-C9-C10-N11 74°, 1.70